## Enthalpies of homolysis, computed (gas phase, 298.15 K, machine-learned potential, ±0.5 kcal/mol)

### C#CCC(C#N)Cc1ccncc1

bond	radicals formed	enthalpy of homolysis (kcal/mol)
C-C	[C]#C + [CH2]C(C#N)Cc1ccncc1	126.7
C-C	C#C[CH2] + N#C[CH]Cc1ccncc1	71.8
C-C	C#CC[CH]Cc1ccncc1 + [C]#N	119.4
C-C	C#CC[CH]C#N + [CH2]c1ccncc1	72.4
C-C	C#CCC([CH2])C#N + [c]1ccncc1	104.4
C-H	[C]#CCC(C#N)Cc1ccncc1 + hydrogen atom, [H]	133.6
C-H	C#C[CH]C(C#N)Cc1ccncc1 + hydrogen atom, [H]	90.9
C-H	C#CC[C](C#N)Cc1ccncc1 + hydrogen atom, [H]	91.8
C-H	C#CCC(C#N)[CH]c1ccncc1 + hydrogen atom, [H]	91.6
C-H	C#CCC(C#N)Cc1[c]cncc1 + hydrogen atom, [H]	113.5
C-H	C#CCC(C#N)Cc1c[c]ncc1 + hydrogen atom, [H]	107.4

### C=C(C)C(C#N)CC#N

bond	radicals formed	enthalpy of homolysis (kcal/mol)
C-C	C=[C]C(C#N)CC#N + methyl radical, [CH3]	102.1
C-C	C=[C]C + N#C[CH]CC#N	91.6
C-C	C=C(C)[CH]CC#N + [C]#N	104.6
C-C	C=C(C)[CH]C#N + [CH2]C#N	61.0
C-C	[CH2]C(C#N)C(=C)C + [C]#N	119.5
C-H	[CH]=C(C)C(C#N)CC#N + hydrogen atom, [H]	112.3
C-H	[CH2]C(=C)C(C#N)CC#N + hydrogen atom, [H]	88.9
C-H	C=C(C)[C](C#N)CC#N + hydrogen atom, [H]	81.4
C-H	C=C(C)C(C#N)[CH]C#N + hydrogen atom, [H]	94.4